Relaxed molecules, computed positions (Å). Atoms in the order of the SMILES, hydrogens last

**C=C(CO/C=C\CC(=O)O)Cc1ccccc1**

atom x y z
C1 1.941 2.760 -0.176
C2 1.078 1.745 -0.105
C3 -0.194 1.876 0.683
O4 -0.401 0.769 1.561
C5 0.527 0.651 2.543
C6 0.542 -0.407 3.353
C7 -0.435 -1.529 3.225
C8 -0.048 -2.564 2.196
O9 0.771 -2.442 1.324
O10 -0.781 -3.689 2.344
C11 1.296 0.434 -0.811
C12 0.181 0.117 -1.781
C13 -0.608 -1.018 -1.614
C14 -1.642 -1.299 -2.504
C15 -1.898 -0.445 -3.570
C16 -1.114 0.693 -3.744
C17 -0.084 0.971 -2.854
H18 2.841 2.693 -0.773
H19 1.765 3.685 0.359
H20 -1.056 1.862 0.018
H21 -0.199 2.811 1.249
H22 1.246 1.458 2.627
H23 1.304 -0.450 4.115
H24 -0.591 -2.042 4.172
H25 -1.411 -1.154 2.907
H26 -0.503 -4.286 1.639
H27 2.250 0.474 -1.337
H28 1.358 -0.369 -0.073
H29 -0.402 -1.682 -0.785
H30 -2.246 -2.184 -2.364
H31 -2.700 -0.662 -4.261
H32 -1.306 1.361 -4.572
H33 0.521 1.860 -2.987

**CC#CCC(=O)/N=C/C(=O)OC**

atom x y z
C1 -1.556 -2.104 2.332
C2 -1.943 -1.284 1.188
C3 -2.263 -0.614 0.238
C4 -2.593 0.241 -0.899
C5 -1.685 1.461 -0.952
O6 -2.090 2.594 -0.976
N7 -0.321 1.142 -1.068
C8 0.401 1.135 -0.029
C9 1.854 0.780 -0.079
O10 2.508 0.683 0.931
O11 2.310 0.586 -1.310
C12 3.698 0.235 -1.374
H13 -0.621 -1.748 2.759
H14 -1.420 -3.142 2.033
H15 -2.320 -2.070 3.107
H16 -3.616 0.606 -0.839
H17 -2.473 -0.313 -1.831
H18 0.037 1.363 0.972
H19 3.916 0.118 -2.429
H20 4.305 1.024 -0.938
H21 3.874 -0.693 -0.837